**Isomers (calculated, gas phase, 298.15 K)**

C5H9NO2 (±0.18 kcal/mol)

isomer: relative enthalpy (kcal/mol)
CC(=O)C[C@@H]1N[C@@H]1O: 0.0
CC(=O)C[C@@H]1N[C@H]1O: 1.0

C4H5N3O2S (±0.5 kcal/mol)

N#CNC(=S)NCC(=O)O: 0.0
NS(=O)(=O)c1cncnc1: 17.0
NS(=O)(=O)c1ncccn1: 19.0
N#CCNS(=O)(=O)CC#N: 31.3
O=C(CCO)c1nnsn1: 32.3
NS(=O)(=O)c1cccnn1: 38.0
NS(=O)(=O)c1ccnnc1: 39.3
CS(=O)(=O)c1ccnnn1: 64.9
CS(=O)(=O)c1cnnnc1: 66.1
NCc1csc([N+](=O)[O-])n1: 76.2
CSc1cc([N+](=O)[O-])n[nH]1: 84.7
C=COCSc1nnon1: 95.1

C4H5BN2O2S (±0.5 kcal/mol)

OB(O)Sc1cncnc1: 0.0
C=COB(O)c1cnsn1: 26.4

C7H10O5 (±0.2 kcal/mol)

CO[C@@H]1C[C@@H](OC(C)=O)C(=O)O1: 0.0
CO[C@@H]1C[C@H](OC(C)=O)C(=O)O1: 1.0

C10H18BN5O2 (±0.3 kcal/mol)

Cn1ncc(/C(=C\C[C@@H]2CCNCN2)B(O)O)n1: 0.0
Cn1ncc(/C(=C/C[C@@H]2CCNCN2)B(O)O)n1: 6.5

C6H7ClN8OS (±0.7 kcal/mol)

CC(=O)Nc1nnnn1[C@@H](Cl)Sc1nc[nH]n1: 0.0
NCc1nn[nH]c1N(CC(=O)Cl)c1nnns1: 21.3

C13H11N3O2S (±0.3 kcal/mol)

CC(=O)Nc1ccccc1/N=C/c1nscc1C=O: 0.0
CC(=O)Nc1ccccc1/N=C\c1nscc1C=O: 4.6

C6H12NOPS (±0.5 kcal/mol)

CC(=O)NC(=S)CP(C)C: 0.0
CP(C)/N=C/C=C/[S@@](C)=O: 45.4